Electron affinities of radicals (calculated, gas phase, 298.15 K, ±0.4 kcal/mol)

radical: anion | electron affinity (kcal/mol)
COC(=S)[CH]C#N: COC(=S)[CH-]C#N | 69.5